A distorted molecule: computed positions (Å), relaxed positions (Å), forces (kcal/mol/Å, ±0.2) and work on the way back, half of force times distance (kcal/mol); atoms in the order of the SMILES, hydrogens last

## C=C(CO/C=C\C(N)=O)C(N)=O

22
positions, relaxed positions, forces, work
C -0.839 -3.350 -0.627 -0.842 -3.362 -0.614 12.8 33.5 35.9 0.0
C -0.227 -2.223 -0.026 -0.209 -2.307 -0.102 6.2 -174.9 -94.1 11.0
C -1.036 -1.300 0.568 -0.963 -1.211 0.581 -55.4 119.2 31.6 3.5
O -0.664 0.151 -0.011 -0.679 0.027 -0.080 2.5 -103.4 -24.9 7.3
C -1.354 1.121 0.439 -1.332 1.093 0.403 44.6 67.3 13.2 -0.7
C -0.799 2.367 0.430 -0.853 2.340 0.322 -55.0 -9.7 0.4 1.6
C 0.472 2.651 -0.167 0.500 2.673 -0.170 50.8 -23.0 -18.2 0.5
N 0.652 3.977 -0.364 0.715 4.005 -0.357 245.4 -112.8 -30.0 6.0
O 1.383 1.817 -0.450 1.386 1.855 -0.359 -44.4 40.5 16.2 1.4
C 1.270 -2.360 -0.055 1.298 -2.283 -0.158 35.4 146.9 -10.2 6.7
N 1.910 -1.069 0.055 1.888 -1.085 0.066 -59.1 7.3 1.7 0.6
O 1.935 -3.293 -0.344 1.929 -3.306 -0.362 6.3 -65.8 0.9 0.4
H -1.906 -3.568 -0.545 -1.922 -3.432 -0.595 2.2 16.1 -4.5 1.2
H -0.291 -4.196 -1.023 -0.272 -4.171 -1.046 10.7 8.9 2.0 0.2
H -0.688 -1.072 1.534 -0.646 -1.123 1.624 0.7 -3.0 37.9 1.8
H -2.170 -1.452 0.577 -2.037 -1.410 0.548 39.0 4.4 -10.9 2.8
H -2.225 0.925 0.954 -2.309 0.894 0.837 -49.4 -8.5 18.0 1.2
H -1.484 3.187 0.685 -1.494 3.139 0.665 13.9 -7.0 1.0 0.1
H 0.087 4.634 -0.415 -0.041 4.663 -0.347 -168.3 154.9 -1.6 13.0
H 1.618 4.331 -0.768 1.595 4.281 -0.751 -61.4 -39.1 27.6 1.9
H 2.940 -1.035 -0.021 2.886 -1.074 -0.054 -30.7 -0.3 -2.3 0.9
H 1.278 -0.162 -0.085 1.400 -0.206 -0.049 53.2 -51.5 10.3 4.6

Sum of the work: 65.9 kcal/mol. Energy above the relaxed shape: 67.4 kcal/mol